Computed geometry and vibrations (isolated molecules, Å, at the energy minimum)

CC(C)(C)[C@@H]1CCC[C@@H](Br)O1, C9H17BrO

Vibrational wavenumbers, cm⁻¹: 48, 71, 120, 169, 218, 232, 246, 265, 269, 314, 335, 339, 361, 393, 448, 470, 492, 542, 548, 693, 787, 833, 882, 903, 924, 950, 955, 956, 964, 1016, 1034, 1061, 1070, 1094, 1106, 1156, 1191, 1216, 1249, 1266, 1274, 1294, 1308, 1348, 1374, 1383, 1384, 1400, 1402, 1408, 1416, 1432, 1476, 1486, 1488, 1494, 1496, 1503, 1511, 1515, 1530, 3002, 3028, 3028, 3031, 3036, 3046, 3048, 3095, 3100, 3102, 3104, 3108, 3114, 3115, 3123, 3131, 3145
Zero-point energy: 655 kJ/mol
Entropy at 298.15 K (vibrations below 60 cm^-1 counted as 60): 453.0 J/(mol K)
Rotational constants (GHz): 1.296, 0.503, 0.432

28
CC(C)(C)[C@@H]1CCC[C@@H](Br)O1 C9H17BrO
H -1.5932 2.6114 -1.1384
H -0.1051 -2.6074 -2.2291
H -2.1322 -1.2738 -0.2574
H -0.3664 3.7861 0.7434
H 1.1724 -2.2104 1.2103
Br 0.7741 2.9100 -1.7990
H 2.1388 -1.8425 -0.2248
C 0.2729 0.0964 -0.1356
H -0.8091 -0.9964 -2.4231
H 1.5486 2.2530 1.0298
O -0.8016 0.8356 -0.7455
H -0.5279 0.1683 1.8563
C -0.5320 2.7109 0.7631
C 1.1720 -2.2132 0.1209
C 0.0099 -1.5535 -1.9735
H 1.2176 -0.0709 1.7847
C 0.3840 0.4672 1.3347
C -1.3027 -1.8679 0.1228
C 0.0252 -1.3828 -0.4538
H -1.3126 -1.8198 1.2118
H 1.0744 -3.2481 -0.2075
H 1.1984 0.3961 -0.6428
H -1.4682 -2.9074 -0.1627
C -0.7173 2.1995 -0.6501
H -1.4774 2.5224 1.2808
H 0.9434 -1.1973 -2.4124
H 0.6225 2.2621 2.5236
C 0.5915 1.9724 1.4736

CC(C)(C)[C@@H]1CCC[C@H](Br)O1, C9H17BrO

Vibrational wavenumbers, cm⁻¹: 45, 106, 117, 132, 215, 239, 255, 260, 277, 280, 299, 329, 348, 384, 452, 462, 492, 529, 555, 740, 789, 852, 879, 911, 935, 952, 956, 961, 964, 1009, 1039, 1056, 1068, 1110, 1129, 1147, 1175, 1218, 1247, 1256, 1274, 1294, 1306, 1344, 1344, 1376, 1380, 1399, 1401, 1406, 1408, 1431, 1479, 1486, 1487, 1494, 1497, 1502, 1511, 1515, 1530, 2945, 3026, 3027, 3029, 3030, 3037, 3050, 3056, 3090, 3098, 3102, 3103, 3109, 3114, 3116, 3127, 3133
Zero-point energy: 653 kJ/mol
Entropy at 298.15 K (vibrations below 60 cm^-1 counted as 60): 454.5 J/(mol K)
Rotational constants (GHz): 1.346, 0.442, 0.366

28
CC(C)(C)[C@@H]1CCC[C@H](Br)O1 C9H17BrO
H 0.0067 1.3251 2.0818
H -1.7386 2.9587 0.0775
H 2.6389 -1.5753 0.7753
H 2.1639 0.0599 -1.7512
H -0.1486 0.0537 -1.4347
C -0.0408 -0.0042 -0.3397
H 1.1208 -3.2522 -0.2489
H -1.1409 -0.0084 2.2600
C -0.9804 0.9653 1.7971
H 3.2351 -1.9729 -0.8401
H -2.5924 0.2464 -1.1804
C -1.1153 0.8994 0.2774
C -0.9543 2.3042 -0.3039
C 2.2784 -0.0645 -0.6704
C -2.4962 0.3649 -0.0993
C 2.4107 -1.5207 -0.2901
Br 3.8944 0.9176 -0.2231
H -1.0326 2.2838 -1.3926
C -0.0700 -1.4703 0.0680
H -1.7265 1.6501 2.2016
H -3.2627 1.0673 0.2283
H -2.7045 -0.5954 0.3712
H 0.0117 2.7281 -0.0390
H 0.0171 -1.5406 1.1537
O 1.2322 0.5606 0.0078
C 1.0856 -2.2180 -0.5906
H 0.9284 -2.2451 -1.6727
H -1.0202 -1.9175 -0.2230

CCC(=O)SCC(=O)O, C5H8O3S

Vibrational wavenumbers, cm⁻¹: 20, 72, 87, 140, 182, 212, 224, 285, 338, 442, 502, 559, 574, 690, 729, 778, 796, 817, 892, 908, 975, 1052, 1091, 1130, 1154, 1262, 1283, 1294, 1378, 1418, 1420, 1448, 1469, 1505, 1514, 1710, 1839, 3045, 3057, 3078, 3093, 3135, 3149, 3162, 3571
Zero-point energy: 344 kJ/mol
Entropy at 298.15 K (vibrations below 60 cm^-1 counted as 60): 415.3 J/(mol K)
Rotational constants (GHz): 2.854, 0.792, 0.684

17
CCC(=O)SCC(=O)O C5H8O3S
H 2.2349 -0.4948 -0.9583
H 1.6207 -2.0671 -0.4864
H -2.4745 0.7180 -2.1755
O -2.7554 2.7901 -0.7836
O -1.9183 1.6653 0.9374
H 1.8471 -1.4565 1.9356
C -2.2607 1.7885 -0.3493
H -1.5112 0.7927 1.0838
H -2.3598 -0.3388 -0.7425
H 2.4750 0.1260 1.4843
H 3.4006 -1.3267 1.1032
C 0.2794 -0.5037 -0.1111
S -0.2344 0.3286 -1.5744
C 2.3970 -0.9138 1.1716
O -0.4438 -0.6548 0.8543
C -1.9896 0.5698 -1.2158
C 1.6932 -1.0228 -0.1732

COC(=O)CN(C)C(=O)CCN, C7H14N2O3

Vibrational wavenumbers, cm⁻¹: 24, 43, 74, 78, 120, 132, 148, 162, 178, 232, 249, 298, 326, 349, 363, 405, 452, 553, 566, 591, 626, 723, 775, 884, 909, 914, 936, 969, 1027, 1065, 1073, 1124, 1136, 1152, 1186, 1190, 1219, 1238, 1243, 1257, 1334, 1357, 1376, 1406, 1433, 1446, 1452, 1454, 1480, 1485, 1497, 1504, 1507, 1509, 1538, 1652, 1721, 1806, 3016, 3035, 3040, 3066, 3077, 3083, 3094, 3106, 3145, 3150, 3164, 3182, 3507, 3594
Zero-point energy: 581 kJ/mol
Entropy at 298.15 K (vibrations below 60 cm^-1 counted as 60): 490.7 J/(mol K)
Rotational constants (GHz): 1.855, 0.464, 0.422

26
COC(=O)CN(C)C(=O)CCN C7H14N2O3
O -3.3151 -0.0117 0.5741
N 0.2325 -0.6020 0.8805
H 0.2907 -2.4849 1.7493
C -2.1136 -0.4579 0.1912
H 1.6799 -2.1070 0.7433
H 2.0147 -0.7925 -1.2207
C -4.3349 -0.1159 -0.4272
C 0.8497 0.3629 0.1336
H -4.0578 0.4644 -1.3029
H 0.1271 -2.5106 -0.0168
H -1.3867 -0.9672 2.1269
H 3.7219 0.8833 -1.6771
C 2.8100 1.2118 -1.1788
O 0.3451 1.4695 0.0022
H 2.1245 1.5849 -1.9452
H -1.1570 0.7247 1.6737
O -1.8777 -0.9351 -0.8872
H -4.4765 -1.1542 -0.7153
H -5.2328 0.2828 0.0300
C 0.6036 -2.0036 0.8244
H 2.3194 2.6533 0.1493
C -1.1058 -0.2989 1.3132
H 3.7296 2.9431 -0.6071
N 3.1702 2.2167 -0.1824
C 2.1800 0.0107 -0.4986
H 2.8591 -0.3665 0.2676

CN(C)/C=C/C=N/[SiH3], C5H12N2Si

Vibrational wavenumbers, cm⁻¹: 66, 88, 103, 132, 171, 190, 212, 227, 263, 327, 380, 419, 477, 597, 716, 717, 829, 834, 896, 960, 963, 969, 973, 1010, 1090, 1129, 1131, 1167, 1192, 1233, 1323, 1351, 1409, 1424, 1453, 1476, 1493, 1498, 1518, 1533, 1673, 1684, 2190, 2251, 2256, 2932, 3000, 3003, 3091, 3096, 3137, 3141, 3156, 3209
Zero-point energy: 429 kJ/mol
Entropy at 298.15 K (vibrations below 60 cm^-1 counted as 60): 422.9 J/(mol K)
Rotational constants (GHz): 6.797, 0.512, 0.483

20
CN(C)/C=C/C=N/[SiH3] C5H12N2Si
H 3.0517 1.7618 0.5048
C -0.5077 -0.0229 -0.2910
H -2.0826 -3.9835 -2.5988
H 0.8338 3.6130 0.3833
C 0.4638 2.6742 -0.0210
H -3.7057 -3.6408 -0.8712
H 2.5336 0.9019 1.9648
H -1.4694 -4.3254 -0.2955
C 2.3051 1.7357 1.3053
H -1.0267 0.6860 -0.9193
C -0.9115 -1.4042 -0.3695
C 0.4961 0.3321 0.5472
H 2.3783 2.6589 1.8769
H 0.7845 2.5859 -1.0646
Si -2.2806 -3.4925 -1.2218
N 0.9608 1.5864 0.7898
N -1.8406 -1.8272 -1.1410
H -0.3479 -2.0860 0.2894
H 0.9887 -0.4419 1.1260
H -0.6237 2.6885 0.0062